Calculated positions (Å) and forces (eV/Å, ±0.009), a distorted molecule. Atoms in the order of the SMILES, hydrogens last

CC(=O)CC(=O)CC(O)O

Energy above the relaxed shape: 0.162 eV

C1: at (1.460, 1.727, 1.085); force (0.015, 0.017, -0.015)
C2: at (-0.031, 1.575, 1.016); force (0.095, -0.038, 0.101)
O3: at (-0.757, 2.383, 0.488); force (-0.044, 0.000, -0.008)
C4: at (-0.606, 0.302, 1.636); force (1.186, -0.596, 1.994)
C5: at (-0.475, -0.845, 0.658); force (0.074, -0.020, 0.144)
O6: at (0.244, -1.795, 0.894); force (-0.006, -0.030, -0.036)
C7: at (-1.253, -0.747, -0.636); force (-0.002, 0.052, -0.002)
C8: at (-0.338, -1.024, -1.820); force (0.017, -0.024, -0.009)
O9: at (0.701, -0.068, -1.726); force (0.001, -0.005, -0.016)
O10: at (0.159, -2.324, -1.839); force (-0.016, 0.021, -0.026)
H11: at (1.932, 0.840, 0.661); force (-0.003, 0.005, 0.003)
H12: at (1.775, 1.802, 2.126); force (-0.011, -0.001, -0.010)
H13: at (1.766, 2.612, 0.537); force (0.002, -0.009, 0.004)
H14: at (-0.025, 0.006, 2.639); force (-1.312, 0.661, -2.248)
H15: at (-1.662, 0.484, 1.833); force (0.012, -0.010, 0.078)
H16: at (-1.700, 0.241, -0.739); force (0.003, -0.019, 0.000)
H17: at (-2.045, -1.496, -0.620); force (-0.012, -0.005, 0.004)
H18: at (-0.882, -0.898, -2.756); force (0.000, -0.003, 0.001)
H19: at (1.341, -0.282, -2.409); force (-0.011, 0.009, 0.017)
H20: at (0.450, -2.523, -0.938); force (0.010, -0.004, 0.027)